Computed positions (Å) and forces (eV/Å, ±0.009), distorted molecules. Atoms in the order of the SMILES, hydrogens last

CCC[C@@H](O)[C@H](O)S

Energy above the relaxed shape: 0.451 eV

20
positions, forces
C 2.546 1.514 0.619 -0.026 0.007 0.024
C 1.139 1.404 0.052 -0.018 0.008 0.007
C 0.595 -0.014 0.162 -0.032 0.004 0.026
C -0.815 -0.139 -0.377 0.158 0.044 0.038
O -0.780 0.215 -1.748 7.875 1.808 3.539
C -1.385 -1.546 -0.250 -0.020 -0.016 -0.035
O -2.603 -1.537 -0.968 0.019 0.016 0.008
S -1.611 -2.098 1.461 0.006 0.008 0.003
H 2.566 1.233 1.673 0.006 0.004 -0.010
H 3.230 0.853 0.088 0.017 -0.010 -0.012
H 2.930 2.529 0.535 0.005 -0.001 0.001
H 0.470 2.085 0.586 0.017 -0.013 -0.005
H 1.129 1.711 -0.993 -0.004 0.002 -0.009
H 0.607 -0.334 1.204 0.005 -0.004 0.011
H 1.237 -0.699 -0.399 0.003 -0.002 -0.005
H -1.486 0.539 0.170 0.004 -0.005 -0.029
H -1.541 0.034 -2.069 -8.025 -1.853 -3.554
H -0.680 -2.262 -0.683 0.004 -0.004 0.007
H -3.038 -2.382 -0.834 0.003 0.006 -0.006
H -2.408 -1.081 1.814 0.002 0.000 -0.001

CS(=O)(=O)CSCCO

Energy above the relaxed shape: 0.543 eV

19
positions, forces
C -1.699 0.248 2.208 -0.439 2.896 -2.064
S -0.281 -0.638 1.650 0.012 0.222 -0.127
O -0.174 -1.857 2.395 -0.044 -0.006 0.031
O 0.827 0.284 1.640 0.003 -0.040 0.011
C -0.686 -1.091 -0.031 -0.025 -0.028 0.000
S -1.111 0.290 -1.102 0.021 0.016 -0.035
C 0.327 0.414 -2.196 -0.013 -0.024 -0.010
C 1.616 0.916 -1.572 0.015 -0.003 -0.003
O 2.222 -0.054 -0.747 0.004 0.000 -0.010
H -1.864 1.302 1.460 0.531 -3.328 2.339
H -2.561 -0.412 2.173 -0.058 0.108 -0.094
H -1.479 0.532 3.234 -0.013 0.153 -0.060
H 0.194 -1.617 -0.399 -0.003 0.009 0.002
H -1.523 -1.784 0.042 0.018 0.012 -0.003
H 0.491 -0.554 -2.669 0.002 0.016 0.006
H -0.010 1.112 -2.965 0.001 -0.009 0.006
H 1.432 1.842 -1.024 -0.009 0.006 0.003
H 2.315 1.134 -2.382 -0.004 0.002 -0.001
H 1.936 0.105 0.161 -0.001 -0.004 0.009